Relaxed molecules: calculated positions (Å); atoms in the order of the SMILES, hydrogens last

atom x y z
C1 2.164 1.432 1.442
C2 1.537 1.055 0.485
C3 0.761 0.577 -0.662
C4 -0.356 -0.348 -0.249
C5 0.012 -1.597 0.487
C6 -1.625 -0.064 -0.534
O7 -1.983 1.075 -1.209
H8 2.717 1.776 2.281
H9 1.438 0.048 -1.339
H10 0.358 1.427 -1.208
H11 0.533 -1.358 1.415
H12 0.683 -2.218 -0.111
H13 -0.870 -2.187 0.729
H14 -2.433 -0.725 -0.247
H15 -2.937 1.108 -1.277

SMILES: C#CC/C(C)=C\O

atom x y z
C1 -1.795 1.362 -2.030
C2 -1.745 0.728 -0.857
C3 -2.725 1.014 0.243
C4 -0.698 -0.314 -0.576
C5 0.341 0.167 0.456
C6 1.113 1.393 -0.017
N7 1.784 1.136 -1.288
C8 1.288 -0.955 0.810
O9 2.483 -0.949 0.638
O10 0.640 -1.992 1.366
C11 1.480 -3.093 1.728
H12 -1.075 1.148 -2.807
H13 -2.551 2.109 -2.231
H14 -2.222 1.370 1.145
H15 -3.448 1.769 -0.058
H16 -3.266 0.107 0.520
H17 -1.174 -1.216 -0.188
H18 -0.177 -0.565 -1.497
H19 -0.179 0.420 1.384
H20 1.798 1.702 0.780
H21 0.397 2.199 -0.170
H22 2.597 0.558 -1.121
H23 2.106 2.004 -1.693
H24 0.816 -3.840 2.149
H25 1.992 -3.482 0.853
H26 2.218 -2.779 2.460

SMILES: C=C(C)C[C@H](CN)C(=O)OC

atom x y z
C1 0.060 -4.329 -0.684
O2 -0.931 -3.754 0.150
C3 -1.158 -2.428 0.009
C4 -2.091 -1.872 0.892
C5 -2.372 -0.527 0.842
C6 -1.736 0.323 -0.084
C7 -1.990 1.770 -0.068
S8 -3.141 2.460 0.877
C9 -1.107 2.686 -0.883
C10 0.115 3.167 -0.069
C11 1.074 2.062 0.275
C12 0.958 1.354 1.470
C13 1.790 0.273 1.742
C14 2.757 -0.111 0.820
C15 2.894 0.597 -0.370
C16 2.059 1.676 -0.636
C17 -0.825 -0.259 -0.969
C18 -0.531 -1.618 -0.933
H19 -0.225 -4.262 -1.735
H20 1.025 -3.843 -0.535
H21 0.128 -5.372 -0.392
H22 -2.570 -2.518 1.614
H23 -3.080 -0.094 1.535
H24 -1.695 3.559 -1.157
H25 -0.763 2.208 -1.800
H26 0.629 3.927 -0.658
H27 -0.256 3.645 0.839
H28 0.199 1.644 2.188
H29 1.679 -0.270 2.670
H30 3.406 -0.950 1.031
H31 3.653 0.313 -1.086
H32 2.167 2.225 -1.564
H33 -0.308 0.341 -1.700
H34 0.187 -2.020 -1.629

SMILES: COc1ccc(C(=S)CCc2ccccc2)cc1

atom x y z
N1 -1.860 2.116 -0.041
C2 -1.385 1.063 -0.089
C3 -0.733 -0.252 -0.136
C4 0.275 -0.355 1.015
N5 1.286 0.683 0.883
C6 -0.087 -0.417 -1.508
Br7 0.543 -2.236 -1.749
H8 -1.506 -1.011 -0.004
H9 0.760 -1.325 0.940
H10 -0.278 -0.327 1.959
H11 0.920 1.582 1.170
H12 2.081 0.483 1.469
H13 0.780 0.228 -1.600
H14 -0.794 -0.235 -2.309

SMILES: N#C[C@H](CN)CBr

atom x y z
N1 0.989 1.448 1.028
C2 1.229 0.615 0.095
S3 2.680 -0.403 0.096
C4 0.219 0.413 -0.998
C5 -0.734 -0.747 -0.686
C6 -1.356 -0.626 0.702
O7 -1.906 0.653 0.940
H8 1.724 1.476 1.732
H9 2.469 -0.995 -1.083
H10 0.716 0.248 -1.953
H11 -0.355 1.335 -1.070
H12 -0.212 -1.704 -0.756
H13 -1.520 -0.745 -1.441
H14 -2.168 -1.345 0.801
H15 -0.609 -0.869 1.464
H16 -1.166 1.245 1.126

SMILES: N=C(S)CCCO

atom x y z
C1 -2.263 2.038 -4.056
C2 -2.401 1.687 -2.598
O3 -2.796 0.604 -2.229
C4 -1.990 2.757 -1.598
C5 -0.504 3.008 -1.647
C6 0.417 2.169 -1.143
C7 0.132 0.911 -0.487
C8 1.101 0.112 0.002
C9 0.844 -1.155 0.651
C10 1.808 -1.937 1.156
C11 1.560 -3.238 1.857
C12 1.942 -3.096 3.324
C13 0.889 -2.524 4.234
O14 3.045 -3.401 3.715
H15 -2.895 2.895 -4.289
H16 -1.233 2.325 -4.270
H17 -2.549 1.191 -4.671
H18 -2.524 3.680 -1.831
H19 -2.304 2.419 -0.612
H20 -0.167 3.913 -2.134
H21 1.463 2.442 -1.230
H22 -0.902 0.594 -0.408
H23 2.139 0.418 -0.090
H24 -0.192 -1.474 0.713
H25 2.842 -1.615 1.094
H26 2.179 -4.028 1.433
H27 0.508 -3.512 1.768
H28 1.315 -2.292 5.204
H29 0.449 -1.634 3.786
H30 0.088 -3.257 4.353

SMILES: CC(=O)C\C=C/C=C/C=C/CC(C)=O